Calculated positions (Å) and forces (eV/Å, ±0.009), distorted molecules. Atoms in the order of the SMILES, hydrogens last

O=[N+]([O-])/C=C(\O)Cc1ccco1

Energy above the relaxed shape: 3.319 eV

atom x y z Fx Fy Fz
O1 1.205 -3.017 1.747 -0.966 1.458 -1.594
N2 0.380 -2.755 0.837 0.302 -7.337 2.812
O3 -0.346 -3.827 0.427 1.369 3.203 0.237
C4 0.191 -1.512 0.367 5.305 0.668 4.105
C5 -0.725 -1.386 -0.504 -4.893 5.947 -4.456
O6 -1.599 -2.204 -0.977 -0.461 -1.057 -0.702
C7 -1.064 0.128 -1.089 4.168 -2.841 2.545
C8 -0.229 1.115 -0.264 0.023 -2.426 -9.003
C9 0.799 1.833 -0.794 2.845 -1.047 -2.700
C10 1.294 2.620 0.207 -1.947 2.991 5.076
C11 0.230 2.482 1.240 3.564 1.581 -0.233
O12 -0.673 1.509 0.822 -0.077 2.660 5.634
H13 0.967 -0.831 0.906 -1.980 -0.740 -1.673
H14 -1.375 -3.106 -0.653 0.216 -0.315 0.420
H15 -0.974 -0.010 -2.148 0.755 0.725 -0.512
H16 -2.023 0.331 -0.892 -3.800 0.292 0.810
H17 1.385 1.748 -1.772 -1.536 -0.442 1.403
H18 2.150 3.422 0.337 -1.975 -2.054 -0.610
H19 0.280 2.969 2.268 -0.911 -1.265 -1.560

Bond to hydrogen, length, relaxed length, force on H away from its neighbour:
C4–H13 1.165 1.074 -2.526
O6–H14 0.984 0.985 0.476
C7–H15 1.072 1.092 0.476
C7–H16 1.000 1.092 3.864
C9–H17 1.143 1.076 -1.955
C10–H18 1.180 1.075 -2.895
C11–H19 1.139 1.074 -1.990

COCC(=O)O/N=C/[Si](C)(C)C

Energy above the relaxed shape: 0.456 eV

atom x y z Fx Fy Fz
C1 -2.256 0.513 4.749 0.375 0.307 1.553
O2 -1.096 -0.253 4.673 -0.331 -1.600 1.567
C3 -0.191 0.116 3.753 0.318 1.242 -1.797
C4 -0.653 -0.208 2.322 -0.536 -1.172 0.492
O5 -1.695 -0.753 2.060 0.538 0.591 -0.051
O6 0.337 0.091 1.467 -0.071 0.212 -0.568
N7 -0.037 -0.135 0.066 1.309 0.474 -0.077
C8 1.007 0.119 -0.653 -2.832 -1.262 -1.219
Si9 0.784 -0.156 -2.552 0.705 1.132 1.486
C10 -0.986 -0.408 -2.842 -1.461 -1.126 -1.448
C11 1.829 -1.590 -3.000 0.241 -1.194 -0.408
C12 1.442 1.418 -3.319 -2.894 -0.033 -1.187
H13 -1.954 1.537 4.946 -0.239 0.468 -0.034
H14 -2.823 0.435 3.873 -0.897 0.002 -1.327
H15 -2.844 0.152 5.605 0.286 0.063 -0.339
H16 -0.017 1.207 3.757 0.190 -0.086 0.134
H17 0.753 -0.386 3.921 0.122 -0.106 0.127
H18 1.915 0.377 -0.226 1.704 0.612 1.051
H19 -1.625 0.428 -2.580 0.125 0.285 -0.005
H20 -1.186 -0.663 -3.932 0.267 0.414 1.118
H21 -1.400 -1.263 -2.283 0.369 0.213 -0.042
H22 1.796 -1.796 -4.078 -0.100 0.101 0.137
H23 2.885 -1.474 -2.763 -0.002 0.197 0.142
H24 1.495 -2.519 -2.504 0.048 0.415 -0.129
H25 1.337 1.268 -4.414 0.302 0.197 0.407
H26 2.434 1.621 -3.087 1.735 0.430 0.416
H27 0.777 2.295 -3.091 0.730 -0.778 0.004

Bond to hydrogen, length, relaxed length, force on H away from its neighbour:
C1–H13 1.086 1.094 0.369
C1–H14 1.046 1.090 1.597
C1–H15 1.099 1.085 -0.438
C3–H16 1.105 1.097 -0.055
C3–H17 1.082 1.088 0.175
C8–H18 1.036 1.093 2.079
C10–H19 1.084 1.090 0.145
C10–H20 1.137 1.090 -1.211
C10–H21 1.102 1.089 -0.325
C11–H22 1.098 1.091 -0.150
C11–H23 1.088 1.091 0.050
C11–H24 1.105 1.089 -0.421
C12–H25 1.110 1.090 -0.457
C12–H26 1.039 1.091 1.834
C12–H27 1.124 1.091 -1.038